Electron affinities of radicals (calculated, isolated molecules, 298.15 K, ±0.5 kcal/mol)

radical: anion; electron affinity (kcal/mol)
NC(N)C(=O)[N]CC(=O)O: NC(N)C(=O)[N-]CC(=O)O; 91.4
NC(N)C(=O)N[CH]C(=O)O: NC(N)C(=O)N[CH-]C(=O)O; 40.2
NC(N)C(=O)NCC([O])=O: NC(N)C(=O)NCC(=O)[O-]; 90.8